**Tautomeric equilibria (calculated, isolated molecules, 298.15 K, ±0.4 kcal/mol)**

tautomer A,tautomer B,ΔH (A to B) (kcal/mol),ΔG (A to B) (kcal/mol)
C#CCCC(=O)ON=CC1CC1,C#CCC=C(O)ON=CC1CC1,22.3,22.5
NC1=CC2C=CCC1C2,N=C1CC2C=CCC1C2,-7.1,-6.9
NC1=CC2C=CCC1C2,NC1=C2CC=CC(C1)C2,25.5,25.5
CCN1CCCCC1=O,CCN1CCCC=C1O,24.2,24.4
CC(=O)NC(C)CCN,CC(O)=NC(C)CCN,10.0,11.5
CC(=O)NC(C)CCN,C=C(O)NC(C)CCN,27.6,28.7
NC(=O)COCC1CCC1,N=C(O)COCC1CCC1,12.1,12.6
NC(=O)COCC1CCC1,NC(O)=COCC1CCC1,24.5,24.8
OCc1c[nH]c(C2CC2)n1,OCc1cnc(C2CC2)[nH]1,0.6,0.7